Computed reaction enthalpies from bond strengths (gas phase, 298.15 K, bond dissociation enthalpies in kcal/mol, ±0.5 kcal/mol):

C#CCBCc1ccco1 + water, O -> hydroxyacetylene, C#CO + CBCc1ccco1; broken C-C in C#CCBCc1ccco1 118.5, O-H in water, O 118.6; formed C-O in hydroxyacetylene, C#CO 122.4, C-H in CBCc1ccco1 95.1; ΔH 237.1 - 217.5 = 19.6 kcal/mol

C=C(C)CBS + chlorine, ClCl -> hydrogen chloride, Cl + C=C(C)C(Cl)BS; broken H-C in C=C(C)CBS 80.6, Cl-Cl in chlorine, ClCl 57.8; formed H-Cl in hydrogen chloride, Cl 103.0, C-Cl in C=C(C)C(Cl)BS 64.8; ΔH 138.4 - 167.8 = -29.4 kcal/mol

C=CBCN + chlorine, ClCl -> NCl + C=CBCCl; broken N-C in C=CBCN 75.5, Cl-Cl in chlorine, ClCl 57.8; formed N-Cl in NCl 61.3, C-Cl in C=CBCCl 74.9; ΔH 133.3 - 136.2 = -2.9 kcal/mol